## Bond strengths (calculated, isolated molecules, 298.15 K, some bonds left out, ±0.5 kcal/mol)

### CC=CCN(C)C

bond	radicals formed	bond dissociation enthalpy (kcal/mol)
C-C	[CH3] + [CH]=CCN(C)C	101.8
C-C	[CH]=CC + [CH2]N(C)C	93.0
C-N	[CH2]C=CC + C[N]C	65.0
C-N	CC=CC[N]C + [CH3]	79.4
C-H	[CH2]C=CCN(C)C + [H]	87.3
C-H	C[C]=CCN(C)C + [H]	108.3
C-H	CC=[C]CN(C)C + [H]	109.5
C-H	CC=C[CH]N(C)C + [H]	80.2
C-H	[CH2]N(C)CC=CC + [H]	92.7

### COC(=O)c1cc(O)on1

bond	radicals formed	bond dissociation enthalpy (kcal/mol)
C-O	[CH3] + [O]C(=O)c1cc(O)on1	89.8
C-O	C[O] + O=[C]c1cc(O)on1	100.9
C-C	CO[C]=O + Oc1c[c]no1	107.1
C-O	COC(=O)c1c[c]on1 + [OH]	119.1
C-H	[CH2]OC(=O)c1cc(O)on1 + [H]	99.6
C-H	COC(=O)c1[c]c(O)on1 + [H]	124.2
O-H	COC(=O)c1cc([O])on1 + [H]	79.0

### O=C(CCO)CC1CC1

bond	radicals formed	bond dissociation enthalpy (kcal/mol)
C-C	O=[C]CC1CC1 + [CH2]CO	86.1
C-C	[CH2]C(=O)CC1CC1 + [CH2]O	83.4
C-O	[CH2]CC(=O)CC1CC1 + [OH]	96.2
C-C	O=[C]CCO + [CH2]C1CC1	81.8
C-C	[CH2]C(=O)CCO + [CH]1CC1	92.5
C-H	O=C([CH]CO)CC1CC1 + [H]	94.0
C-H	O=C(C[CH]O)CC1CC1 + [H]	94.5
O-H	[O]CCC(=O)CC1CC1 + [H]	107.5
C-H	O=C([CH]C1CC1)CCO + [H]	87.5
C-H	O=C(CCO)C[C]1CC1 + [H]	106.6
C-H	O=C(CCO)CC1[CH]C1 + [H]	109.3

### Cc1cc(C(F)(F)F)cc(CO)n1

bond	radicals formed	bond dissociation enthalpy (kcal/mol)
C-C	[CH3] + OCc1cc(C(F)(F)F)c[c]n1	102.2
C-C	Cc1c[c]cc(CO)n1 + F[C](F)F	108.4
C-F	Cc1cc([C](F)F)cc(CO)n1 + [F]	118.2
C-C	Cc1cc(C(F)(F)F)c[c]n1 + [CH2]O	97.9
C-O	[CH2]c1cc(C(F)(F)F)cc(C)n1 + [OH]	84.4
C-H	[CH2]c1cc(C(F)(F)F)cc(CO)n1 + [H]	91.0
C-H	Cc1[c]c(C(F)(F)F)cc(CO)n1 + [H]	115.1
C-H	Cc1cc(C(F)(F)F)[c]c(CO)n1 + [H]	115.1
C-H	Cc1cc(C(F)(F)F)cc([CH]O)n1 + [H]	78.9
O-H	Cc1cc(C(F)(F)F)cc(C[O])n1 + [H]	106.4

### NCC=CC(N)C=O

bond	radicals formed	bond dissociation enthalpy (kcal/mol)
C-N	[NH2] + [CH2]C=CC(N)C=O	71.2
C-C	[CH2]N + [CH]=CC(N)C=O	94.2
C-C	[CH]=CCN + N[CH]C=O	76.1
C-N	NCC=C[CH]C=O + [NH2]	66.2
C-C	N[CH]C=CCN + [CH]=O	62.1
N-H	[NH]CC=CC(N)C=O + [H]	100.2
C-H	N[CH]C=CC(N)C=O + [H]	76.7
C-H	NC[C]=CC(N)C=O + [H]	108.2
C-H	NCC=[C]C(N)C=O + [H]	109.9
C-H	NCC=C[C](N)C=O + [H]	65.3
N-H	[NH]C(C=O)C=CCN + [H]	101.7
C-H	NCC=CC(N)[C]=O + [H]	89.3

### Fc1cc(OC(F)(F)F)[nH]n1

bond	radicals formed	bond dissociation enthalpy (kcal/mol)
C-F	[F] + FC(F)(F)Oc1c[c]n[nH]1	129.2
C-O	Fc1c[c][nH]n1 + [O]C(F)(F)F	113.0
C-O	[O]c1cc(F)n[nH]1 + F[C](F)F	69.0
C-F	F[C](F)Oc1cc(F)n[nH]1 + [F]	127.4
C-H	Fc1[c]c(OC(F)(F)F)[nH]n1 + [H]	123.6
N-H	FC1=N[N]C(OC(F)(F)F)=C1 + [H]	99.9

### CC#CCOC(=O)OCCC

bond	radicals formed	bond dissociation enthalpy (kcal/mol)
C-C	[CH3] + [C]#CCOC(=O)OCCC	126.4
C-C	[C]#CC + [CH2]OC(=O)OCCC	121.2
C-O	[CH2]C#CC + CCCOC([O])=O	74.7
C-O	CC#CC[O] + CCCO[C]=O	101.8
C-O	CC#CCO[C]=O + CCC[O]	102.2
C-O	CC#CCOC([O])=O + [CH2]CC	90.4
C-C	[CH2]OC(=O)OCC#CC + [CH2]C	89.9
C-C	[CH2]COC(=O)OCC#CC + [CH3]	91.0
C-H	[CH2]C#CCOC(=O)OCCC + [H]	91.4
C-H	CC#C[CH]OC(=O)OCCC + [H]	87.4
C-H	CC#CCOC(=O)O[CH]CC + [H]	98.6
C-H	CC#CCOC(=O)OC[CH]C + [H]	100.0
C-H	[CH2]CCOC(=O)OCC#CC + [H]	101.9

### CSC1CCCC(C(C)(C)C)O1

bond	radicals formed	bond dissociation enthalpy (kcal/mol)
C-S	[CH3] + CC(C)(C)C1CCCC([S])O1	74.8
C-S	C[S] + CC(C)(C)C1CCC[CH]O1	72.0
C-C	CSC1CCC[CH]O1 + C[C](C)C	85.5
C-C	CSC1CCCC([C](C)C)O1 + [CH3]	87.6
C-H	[CH2]SC1CCCC(C(C)(C)C)O1 + [H]	94.2
C-H	CS[C]1CCCC(C(C)(C)C)O1 + [H]	92.2
C-H	CSC1C[CH]CC(C(C)(C)C)O1 + [H]	99.0
C-H	CSC1CC[CH]C(C(C)(C)C)O1 + [H]	99.8
C-H	CSC1CCC[C](C(C)(C)C)O1 + [H]	95.7
C-H	[CH2]C(C)(C)C1CCCC(SC)O1 + [H]	101.9